Electron affinities of radicals (calculated, gas phase, 298.15 K, machine-learned potential, ±0.02 eV)

radical: anion, electron affinity (eV)
[C]#Cc1cc(S(C)(=O)=O)on1: [C-]#Cc1cc(S(C)(=O)=O)on1, 3.889
C#Cc1cc(S([CH2])(=O)=O)on1: C#Cc1cc(S([CH2-])(=O)=O)on1, 2.972